Calculated reaction enthalpies from bond strengths (gas phase, 298.15 K, bond dissociation enthalpies in kJ/mol, from a machine-learned potential, ±2 kJ/mol):

C=CCOC(=O)COC + F → COCC(=O)OCF + C=C; broken C-C in C=CCOC(=O)COC 416.5, F-H in F 570.3; formed C-F in COCC(=O)OCF 481.6, C-H in C=C 462.1; ΔH 986.8 - 943.7 = 43.1 kJ/mol